Calculated positions (Å), a relaxed molecule. Atoms in no particular order

Positions:
H1 -0.107 -1.984 2.931
H2 -0.376 -2.279 -0.025
C3 -0.367 -1.208 -0.231
H4 -2.911 -1.872 1.619
Si5 2.170 1.572 -3.667
N6 1.090 0.296 -1.482
C7 1.955 0.184 -2.418
H8 0.223 1.802 0.980
H9 -3.391 -0.444 0.700
H10 1.319 2.705 -3.275
H11 -1.363 1.863 0.224
H12 1.081 -0.728 2.598
H13 -3.199 -0.344 2.449
H14 -1.040 -0.978 -1.058
O15 2.018 -1.239 -0.031
H16 1.789 1.070 -5.001
Si17 -0.997 -0.322 1.329
C18 -0.822 1.518 1.106
H19 -1.215 2.049 1.975
H20 -0.269 -0.400 3.691
C21 0.020 -0.912 2.773
H22 2.567 -0.725 -2.474
C23 1.023 -0.791 -0.555
H24 3.591 1.962 -3.700
C25 -2.789 -0.791 1.541

Bonds of each atom but hydrogen, with their lengths:
C3: H2 1.091, H14 1.091, Si17 1.901, C23 1.487
Si5: C7 1.880, H10 1.470, H16 1.475, H24 1.474
N6: C7 1.279, C23 1.430
C7: Si5 1.880, N6 1.279, H22 1.097
O15: C23 1.210
Si17: C3 1.901, C18 1.862, C21 1.862, C25 1.864
C18: H8 1.090, H11 1.091, Si17 1.862, H19 1.092
C21: H1 1.091, H12 1.091, Si17 1.862, H20 1.090
C23: C3 1.487, N6 1.430, O15 1.210
C25: H4 1.091, H9 1.091, H13 1.092, Si17 1.864

Double bonds: N6=C7, O15=C23

SMILES: C[Si](C)(C)CC(=O)/N=C/[SiH3]

Atoms in the order of the SMILES: C21, Si17, C18, C25, C3, C23, O15, N6, C7, Si5